Isomers (computed, gas phase, 298.15 K):

C6H11BO5S (±1 kJ/mol)

{"isomer": "O=C(O)[C@@H]1OCCCS[C@H]1B(O)O", "delta_h_relative_to_the_lowest_isomer_listed_kj_per_mol": 0.0}
{"isomer": "O=C(O)[C@@H]1OCCCS[C@@H]1B(O)O", "delta_h_relative_to_the_lowest_isomer_listed_kj_per_mol": 2.1}

C12H23NO2 (±1 kJ/mol)

{"isomer": "C[C@@H]1[C@@H](OCCO)C[C@@H]2CCC[C@@]21CN", "delta_h_relative_to_the_lowest_isomer_listed_kj_per_mol": 0.0}
{"isomer": "C[C@@H]1[C@@H](OCCO)C[C@H]2CCC[C@]21CN", "delta_h_relative_to_the_lowest_isomer_listed_kj_per_mol": 9.7}
{"isomer": "C[C@@H]1[C@@H](OCCO)C[C@H]2CCC[C@@]21CN", "delta_h_relative_to_the_lowest_isomer_listed_kj_per_mol": 47.0}
{"isomer": "C[C@@H]1[C@@H](OCCO)C[C@@H]2CCC[C@]21CN", "delta_h_relative_to_the_lowest_isomer_listed_kj_per_mol": 50.4}

C5H9NO2 (±0.8 kJ/mol)

{"isomer": "C=CC/C(=N\\O)OC", "delta_h_relative_to_the_lowest_isomer_listed_kj_per_mol": 0.0}
{"isomer": "C=CC/C(=N/O)OC", "delta_h_relative_to_the_lowest_isomer_listed_kj_per_mol": 17.6}

C7H5NO2 (±0.8 kJ/mol)

{"isomer": "C#C[C@@H]1C(=O)OC[C@H]1C#N", "delta_h_relative_to_the_lowest_isomer_listed_kj_per_mol": 0.0}
{"isomer": "C#C[C@@H]1C(=O)OC[C@@H]1C#N", "delta_h_relative_to_the_lowest_isomer_listed_kj_per_mol": 2.1}

C7H11NO3S (±0.9 kJ/mol)

{"isomer": "C[S@@](=O)[C@H]1CC[C@@H](C(N)=O)C1=O", "delta_h_relative_to_the_lowest_isomer_listed_kj_per_mol": 0.0}
{"isomer": "C[S@@](=O)[C@H]1CC[C@H](C(N)=O)C1=O", "delta_h_relative_to_the_lowest_isomer_listed_kj_per_mol": 2.3}
{"isomer": "C[S@@](=O)[C@@H]1CC[C@@H](C(N)=O)C1=O", "delta_h_relative_to_the_lowest_isomer_listed_kj_per_mol": 4.0}
{"isomer": "C[S@@](=O)[C@@H]1CC[C@H](C(N)=O)C1=O", "delta_h_relative_to_the_lowest_isomer_listed_kj_per_mol": 4.6}

C19H32N2O2 (±1.4 kJ/mol)

{"isomer": "O=C(O[C@@H]1CCCC[C@@H]1/C=N/C1CCCCCC1)N1CCCC1", "delta_h_relative_to_the_lowest_isomer_listed_kj_per_mol": 0.0}
{"isomer": "O=C(O[C@@H]1CCCC[C@H]1/C=N/C1CCCCCC1)N1CCCC1", "delta_h_relative_to_the_lowest_isomer_listed_kj_per_mol": 1.2}
{"isomer": "O=C(O[C@@H]1CCCC[C@@H]1/C=N\\C1CCCCCC1)N1CCCC1", "delta_h_relative_to_the_lowest_isomer_listed_kj_per_mol": 20.5}
{"isomer": "O=C(O[C@@H]1CCCC[C@H]1/C=N\\C1CCCCCC1)N1CCCC1", "delta_h_relative_to_the_lowest_isomer_listed_kj_per_mol": 20.9}

C10H19NOS (±2 kJ/mol)

{"isomer": "CSN1CC[C@@H](C(C)(C)C)CC1=O", "delta_h_relative_to_the_lowest_isomer_listed_kj_per_mol": 0.0}
{"isomer": "CC(=O)[C@@H]1CC[C@@](C)(CN)CSC1", "delta_h_relative_to_the_lowest_isomer_listed_kj_per_mol": 18.2}
{"isomer": "NC[C@@H]1CC[C@@H](O)C[C@H]2SCC[C@@H]12", "delta_h_relative_to_the_lowest_isomer_listed_kj_per_mol": 21.5}
{"isomer": "CCO[C@@H]1SCC[C@H]2CCCN[C@@H]21", "delta_h_relative_to_the_lowest_isomer_listed_kj_per_mol": 32.2}
{"isomer": "CSCN(C)[C@@H]1CCC[C@H]1C(C)=O", "delta_h_relative_to_the_lowest_isomer_listed_kj_per_mol": 69.3}
{"isomer": "C=CCS[C@@H]1CC[C@@H](CCO)NC1", "delta_h_relative_to_the_lowest_isomer_listed_kj_per_mol": 102.6}
{"isomer": "C[C@@H]1C[C@@H](NO)[C@H]2CCCC[C@@H]2S1", "delta_h_relative_to_the_lowest_isomer_listed_kj_per_mol": 118.0}
{"isomer": "OCC[C@@H]1C[C@H]1CN[C@H]1CCCS1", "delta_h_relative_to_the_lowest_isomer_listed_kj_per_mol": 122.9}

C8H15NO2 (±0.9 kJ/mol)

{"isomer": "CC(C)[C@@H]1CCC[C@H]1ON=O", "delta_h_relative_to_the_lowest_isomer_listed_kj_per_mol": 0.0}
{"isomer": "CC(C)[C@@H]1CCC[C@@H]1ON=O", "delta_h_relative_to_the_lowest_isomer_listed_kj_per_mol": 0.4}